Proton affinities (computed, gas phase, 298.15 K, ±0.5 kcal/mol)

**CCc1nc(CN)cs1**

ion formed	atom	proton affinity (kcal/mol)
CCc1[nH+]c(CN)cs1	N	229.9
CCc1nc(C[NH3+])cs1	N	225.5

**C#CCCC(OC)OC**

ion formed	atom	proton affinity (kcal/mol)
C#CCCC(OC)[OH+]C	O	205.0

**C#CCCS(=O)(=O)C=C**

ion formed	atom	proton affinity (kcal/mol)
C#CCCS(=O)(=[OH+])C=C	O	194.8

**CC(=O)NCSCBr**

ion formed	atom	proton affinity (kcal/mol)
CC(=[OH+])NCSCBr	O	209.5
CC(=O)NC[SH+]CBr	S	195.9

**CC(=O)OOCCCO**

ion formed	atom	proton affinity (kcal/mol)
CC(=[OH+])OOCCCO	O	210.9
CC(=O)OOCCC[OH2+]	O	210.8

**Cc1cncc(O)c1**

ion formed	atom	proton affinity (kcal/mol)
Cc1c[nH+]cc(O)c1	N	225.4
Cc1cncc([OH2+])c1	O	173.0